## Computed conformers (gas phase, atoms numbered as in the SMILES, hydrogens last, from a machine-learned potential, ±0.1 kcal/mol)

### OCc1nnc(CCl)c(C#Cc2nncc(B(O)O)n2)n1

{"conformer": "1", "shape": "H22-O1-C2-C3 5°; O1-C2-C3-N4 -4°; N5-C6-C7-Cl8 104°; C15-C16-B17-O18 179°; C16-B17-O18-H28 0°; hydrogen bond O1-H···N4 2.04 Å", "delta_e_kcal_per_mol": 0.00}
{"conformer": "2", "shape": "H22-O1-C2-C3 23°; O1-C2-C3-N4 164°; N5-C6-C7-Cl8 103°; C15-C16-B17-O18 -180°; C16-B17-O18-H28 0°; hydrogen bond O1-H···N21 2.11 Å", "delta_e_kcal_per_mol": 0.54}
{"conformer": "3", "shape": "H22-O1-C2-C3 2°; O1-C2-C3-N4 178°; N5-C6-C7-Cl8 101°; C15-C16-B17-O18 -179°; C16-B17-O18-H28 0°; hydrogen bond O1-H···N21 2.05 Å", "delta_e_kcal_per_mol": 0.56}
{"conformer": "4", "shape": "H22-O1-C2-C3 -2°; O1-C2-C3-N4 1°; N5-C6-C7-Cl8 106°; C15-C16-B17-O18 -1°; C16-B17-O18-H28 0°; hydrogen bond O1-H···N4 2.04 Å; hydrogen bond O19-H···N20 2.25 Å", "delta_e_kcal_per_mol": 5.05}
{"conformer": "5", "shape": "H22-O1-C2-C3 -1°; O1-C2-C3-N4 0°; N5-C6-C7-Cl8 103°; C15-C16-B17-O18 1°; C16-B17-O18-H28 180°; hydrogen bond O1-H···N4 2.03 Å", "delta_e_kcal_per_mol": 7.65}

### OCc1nnc(NO)n1B(O)O

{"conformer": "1", "shape": "H13-O1-C2-C3 -62°; O1-C2-C3-N4 120°; N5-C6-N7-O8 -125°; C6-N7-O8-H17 -106°; C6-N9-B10-O11 20°; hydrogen bond O8-H···O11 2.13 Å; hydrogen bond O12-H···O1 1.77 Å", "delta_e_kcal_per_mol": 0.00}
{"conformer": "2", "shape": "H13-O1-C2-C3 -62°; O1-C2-C3-N4 120°; N5-C6-N7-O8 -40°; C6-N7-O8-H17 91°; C6-N9-B10-O11 -162°; hydrogen bond N7-H···O12 2.07 Å; hydrogen bond O11-H···O1 1.75 Å", "delta_e_kcal_per_mol": 1.85}
{"conformer": "3", "shape": "H13-O1-C2-C3 -172°; O1-C2-C3-N4 120°; N5-C6-N7-O8 -114°; C6-N7-O8-H17 58°; C6-N9-B10-O11 24°; hydrogen bond O12-H···O1 1.78 Å", "delta_e_kcal_per_mol": 6.88}
{"conformer": "4", "shape": "H13-O1-C2-C3 0°; O1-C2-C3-N4 -1°; N5-C6-N7-O8 117°; C6-N7-O8-H17 107°; C6-N9-B10-O11 -177°; hydrogen bond O1-H···N4 2.05 Å; hydrogen bond O8-H···O12 2.14 Å", "delta_e_kcal_per_mol": 7.16}

### OCc1nnc2c(CC[C@@H]3CCC[C@@H]4CCCC[C@@H]43)cccc2n1

{"conformer": "1", "shape": "H25-O1-C2-C3 -1°; O1-C2-C3-N4 -180°; C6-C7-C8-C9 78°; C7-C8-C9-C10 177°; C8-C9-C10-C11 -168°; hydrogen bond O1-H···N24 2.04 Å", "delta_e_kcal_per_mol": 0.00}
{"conformer": "2", "shape": "H25-O1-C2-C3 -1°; O1-C2-C3-N4 -180°; C6-C7-C8-C9 74°; C7-C8-C9-C10 63°; C8-C9-C10-C11 -169°; hydrogen bond O1-H···N24 2.04 Å", "delta_e_kcal_per_mol": 0.65}
{"conformer": "3", "shape": "H25-O1-C2-C3 -3°; O1-C2-C3-N4 -178°; C6-C7-C8-C9 100°; C7-C8-C9-C10 -66°; C8-C9-C10-C11 -69°; hydrogen bond O1-H···N24 2.04 Å", "delta_e_kcal_per_mol": 0.91}
{"conformer": "4", "shape": "H25-O1-C2-C3 2°; O1-C2-C3-N4 179°; C6-C7-C8-C9 -155°; C7-C8-C9-C10 64°; C8-C9-C10-C11 -171°; hydrogen bond O1-H···N24 2.04 Å", "delta_e_kcal_per_mol": 2.13}
{"conformer": "5", "shape": "H25-O1-C2-C3 -2°; O1-C2-C3-N4 -179°; C6-C7-C8-C9 79°; C7-C8-C9-C10 -178°; C8-C9-C10-C11 48°; hydrogen bond O1-H···N24 2.04 Å", "delta_e_kcal_per_mol": 2.26}

### OCc1nnc2c(CC[C@@H]3CCC[C@@H]4CCCC[C@H]43)cccc2n1

{"conformer": "1", "shape": "H25-O1-C2-C3 -2°; O1-C2-C3-N4 -178°; C6-C7-C8-C9 103°; C7-C8-C9-C10 -64°; C8-C9-C10-C11 -68°; C9 on C10 equatorial; C15 on C14 equatorial; C18 on C19 equatorial; C13 on C14 equatorial; C10 on C19 equatorial; hydrogen bond O1-H···N24 2.04 Å", "delta_e_kcal_per_mol": 0.00}
{"conformer": "2", "shape": "H25-O1-C2-C3 -1°; O1-C2-C3-N4 180°; C6-C7-C8-C9 78°; C7-C8-C9-C10 -179°; C8-C9-C10-C11 -74°; hydrogen bond O1-H···N24 2.04 Å", "delta_e_kcal_per_mol": 5.28}
{"conformer": "3", "shape": "H25-O1-C2-C3 0°; O1-C2-C3-N4 -180°; C6-C7-C8-C9 102°; C7-C8-C9-C10 -64°; C8-C9-C10-C11 -71°; hydrogen bond O1-H···N24 2.05 Å", "delta_e_kcal_per_mol": 5.35}
{"conformer": "4", "shape": "H25-O1-C2-C3 -1°; O1-C2-C3-N4 -179°; C6-C7-C8-C9 78°; C7-C8-C9-C10 -176°; C8-C9-C10-C11 68°; hydrogen bond O1-H···N24 2.04 Å", "delta_e_kcal_per_mol": 5.94}
{"conformer": "5", "shape": "H25-O1-C2-C3 3°; O1-C2-C3-N4 178°; C6-C7-C8-C9 75°; C7-C8-C9-C10 60°; C8-C9-C10-C11 -88°; hydrogen bond O1-H···N24 2.05 Å", "delta_e_kcal_per_mol": 6.15}

### OCc1nnc2c(CC[C@@H]3CCC[C@H]4CCCC[C@@H]43)cccc2n1

{"conformer": "1", "shape": "H25-O1-C2-C3 0°; O1-C2-C3-N4 179°; C6-C7-C8-C9 77°; C7-C8-C9-C10 -172°; C8-C9-C10-C11 -53°; C9 on C10 axial; C15 on C14 equatorial; C18 on C19 equatorial; C13 on C14 equatorial; C10 on C19 equatorial; hydrogen bond O1-H···N24 2.04 Å", "delta_e_kcal_per_mol": 0.00}
{"conformer": "2", "shape": "H25-O1-C2-C3 1°; O1-C2-C3-N4 179°; C6-C7-C8-C9 76°; C7-C8-C9-C10 -178°; C8-C9-C10-C11 -138°; C9 on C10 axial; C15 on C14 equatorial; C18 on C19 equatorial; C13 on C14 equatorial; C10 on C19 equatorial; hydrogen bond O1-H···N24 2.05 Å", "delta_e_kcal_per_mol": 0.01}
{"conformer": "3", "shape": "H25-O1-C2-C3 1°; O1-C2-C3-N4 179°; C6-C7-C8-C9 109°; C7-C8-C9-C10 -62°; C8-C9-C10-C11 -64°; C9 on C10 axial; C15 on C14 equatorial; C18 on C19 equatorial; C13 on C14 equatorial; C10 on C19 equatorial; hydrogen bond O1-H···N24 2.05 Å", "delta_e_kcal_per_mol": 0.32}
{"conformer": "4", "shape": "H25-O1-C2-C3 -1°; O1-C2-C3-N4 -179°; C6-C7-C8-C9 -113°; C7-C8-C9-C10 74°; C8-C9-C10-C11 -76°; C9 on C10 axial; C15 on C14 equatorial; C18 on C19 equatorial; C13 on C14 equatorial; C10 on C19 equatorial; hydrogen bond O1-H···N24 2.04 Å", "delta_e_kcal_per_mol": 2.09}
{"conformer": "5", "shape": "H25-O1-C2-C3 2°; O1-C2-C3-N4 178°; C6-C7-C8-C9 79°; C7-C8-C9-C10 -178°; C8-C9-C10-C11 68°; C9 on C10 axial; C15 on C14 equatorial; C18 on C19 equatorial; C13 on C14 equatorial; C10 on C19 equatorial; hydrogen bond O1-H···N24 2.04 Å", "delta_e_kcal_per_mol": 3.31}

### OCc1nnc2c(CC[C@@H]3CCC[C@H]4CCCC[C@H]43)cccc2n1

{"conformer": "1", "shape": "H25-O1-C2-C3 1°; O1-C2-C3-N4 -179°; C6-C7-C8-C9 -104°; C7-C8-C9-C10 58°; C8-C9-C10-C11 -170°; C9 on C10 axial; C15 on C14 equatorial; C18 on C19 axial; C13 on C14 axial; C10 on C19 equatorial; hydrogen bond O1-H···N24 2.05 Å", "delta_e_kcal_per_mol": 0.00}
{"conformer": "2", "shape": "H25-O1-C2-C3 -3°; O1-C2-C3-N4 -178°; C6-C7-C8-C9 104°; C7-C8-C9-C10 -62°; C8-C9-C10-C11 -68°; C9 on C10 axial; C15 on C14 equatorial; C18 on C19 axial; C13 on C14 axial; C10 on C19 equatorial; hydrogen bond O1-H···N24 2.05 Å", "delta_e_kcal_per_mol": 0.96}
{"conformer": "3", "shape": "H25-O1-C2-C3 3°; O1-C2-C3-N4 178°; C6-C7-C8-C9 105°; C7-C8-C9-C10 -66°; C8-C9-C10-C11 -65°; hydrogen bond O1-H···N24 2.04 Å", "delta_e_kcal_per_mol": 5.08}
{"conformer": "4", "shape": "H25-O1-C2-C3 -177°; O1-C2-C3-N4 178°; C6-C7-C8-C9 104°; C7-C8-C9-C10 -64°; C8-C9-C10-C11 -67°; C9 on C10 axial; C15 on C14 equatorial; C18 on C19 axial; C13 on C14 axial; C10 on C19 equatorial", "delta_e_kcal_per_mol": 5.90}
{"conformer": "5", "shape": "H25-O1-C2-C3 -2°; O1-C2-C3-N4 -179°; C6-C7-C8-C9 -180°; C7-C8-C9-C10 174°; C8-C9-C10-C11 63°; hydrogen bond O1-H···N24 2.04 Å", "delta_e_kcal_per_mol": 6.67}